## Bond dissociation enthalpies, calculated (gas phase, 298.15 K, from a machine-learned potential, ±0.5 kcal/mol)

### CCC1CCCC1Br

bond  radicals formed         bond dissociation enthalpy (kcal/mol)
C-Br  CCC1[CH]CCC1 + [Br]     70.1
C-C   [CH2]C + BrC1[CH]CCC1   83.0
C-C   [CH3] + [CH2]C1CCCC1Br  90.2
C-H   CC[C]1CCCC1Br + [H]     90.5
C-H   CCC1CC[CH]C1Br + [H]    93.9
C-H   CCC1CCC[C]1Br + [H]     96.1
C-H   CCC1C[CH]CC1Br + [H]    97.0
C-H   CCC1[CH]CCC1Br + [H]    97.5
C-H   C[CH]C1CCCC1Br + [H]    99.0
C-H   [CH2]CC1CCCC1Br + [H]   101.7

### NC(=O)CNC[N+](=O)[O-]

bond  radicals formed                  bond dissociation enthalpy (kcal/mol)
C-N   [CH2]NCC(N)=O + O=[N+][O-]       57.3
C-C   N[C]=O + [CH2]NC[N+](=O)[O-]     81.9
C-N   [CH2]C(N)=O + [NH]C[N+](=O)[O-]  82.6
C-H   NC(=O)CN[CH][N+](=O)[O-] + [H]   85.1
C-N   [NH]CC(N)=O + [CH2][N+](=O)[O-]  85.4
C-H   NC(=O)[CH]NC[N+](=O)[O-] + [H]   88.6
N-H   NC(=O)C[N]C[N+](=O)[O-] + [H]    100.0
C-N   [NH2] + O=[C]CNC[N+](=O)[O-]     100.7
N-H   [NH]C(=O)CNC[N+](=O)[O-] + [H]   113.7

### C=COCC=CC=O

bond  radicals formed        bond dissociation enthalpy (kcal/mol)
C-O   C=C[O] + [CH2]C=CC=O   47.9
C-H   C=CO[CH]C=CC=O + [H]   79.2
C-H   C=COCC=C[C]=O + [H]    90.4
C-C   [CH]=CCOC=C + [CH]=O   98.0
C-C   [CH2]OC=C + [CH]=CC=O  100.6
C-O   [CH]=C + [O]CC=CC=O    101.4
C-H   C=[C]OCC=CC=O + [H]    110.3
C-H   C=COC[C]=CC=O + [H]    110.6
C-H   C=COCC=[C]C=O + [H]    111.2
C-H   [CH]=COCC=CC=O + [H]   112.8

### CCOC(=O)CS

bond  radicals formed        bond dissociation enthalpy (kcal/mol)
C-S   [CH2]C(=O)OCC + [SH]   69.2
C-H   CCOC(=O)[CH]S + [H]    84.0
C-C   CCO[C]=O + [CH2]S      85.1
S-H   CCOC(=O)C[S] + [H]     87.7
C-O   [CH2]C + [O]C(=O)CS    89.8
C-C   [CH3] + [CH2]OC(=O)CS  90.6
C-H   C[CH]OC(=O)CS + [H]    98.0
C-O   CC[O] + O=[C]CS        99.4
C-H   [CH2]COC(=O)CS + [H]   102.8

### CN(C)CS(C)=O

bond  radicals formed         bond dissociation enthalpy (kcal/mol)
C-S   [CH2]N(C)C + C[S]=O     45.2
C-S   CN(C)C[S]=O + [CH3]     54.2
C-N   [CH3] + C[N]CS(C)=O     76.1
C-N   C[N]C + [CH2]S(C)=O     78.8
C-H   CN(C)[CH]S(C)=O + [H]   89.9
C-H   [CH2]N(C)CS(C)=O + [H]  91.8
C-H   [CH2]S(=O)CN(C)C + [H]  99.5

### O=C=C(O)CC(F)(F)F

bond  radicals formed             bond dissociation enthalpy (kcal/mol)
O-H   [O]C(=C=O)CC(F)(F)F + [H]   71.1
C-C   [CH2]C(O)=C=O + F[C](F)F    75.4
C-C   O=C=[C]O + [CH2]C(F)(F)F    84.0
C-O   O=C=[C]CC(F)(F)F + [OH]     87.2
C-H   O=C=C(O)[CH]C(F)(F)F + [H]  88.0
C-F   O=C=C(O)C[C](F)F + [F]      127.8